**Bond strengths (calculated, gas phase, 298.15 K, ±2 kJ/mol)**

O=C(O)CC1CCCC1=O

| bond | radicals formed | bond dissociation enthalpy (kJ/mol) |
| --- | --- | --- |
| C-C | [CH2]C(=O)O + O=C1[CH]CCC1 | 330 |
| C-H | O=C(O)C[C]1CCCC1=O + hydrogen atom, [H] | 371 |
| C-H | O=C(O)CC1CC[CH]C1=O + hydrogen atom, [H] | 383 |
| C-C | O=[C]O + [CH2]C1CCCC1=O | 392 |
| C-H | O=C(O)[CH]C1CCCC1=O + hydrogen atom, [H] | 397 |
| C-H | O=C(O)CC1[CH]CCC1=O + hydrogen atom, [H] | 411 |
| C-H | O=C(O)CC1C[CH]CC1=O + hydrogen atom, [H] | 413 |
| C-O | O=[C]CC1CCCC1=O + hydroxyl radical, [OH] | 459 |
| O-H | [O]C(=O)CC1CCCC1=O + hydrogen atom, [H] | 460 |

CC=CC(=O)CC(=O)O

| bond | radicals formed | bond dissociation enthalpy (kJ/mol) |
| --- | --- | --- |
| C-C | CC=C[C]=O + [CH2]C(=O)O | 327 |
| C-H | [CH2]C=CC(=O)CC(=O)O + hydrogen atom, [H] | 358 |
| C-C | [CH2]C(=O)C=CC + O=[C]O | 358 |
| C-H | CC=CC(=O)[CH]C(=O)O + hydrogen atom, [H] | 380 |
| C-C | [CH]=CC + O=[C]CC(=O)O | 414 |
| C-C | methyl radical, [CH3] + [CH]=CC(=O)CC(=O)O | 433 |
| C-H | C[C]=CC(=O)CC(=O)O + hydrogen atom, [H] | 450 |
| C-O | CC=CC(=O)C[C]=O + hydroxyl radical, [OH] | 459 |
| C-H | CC=[C]C(=O)CC(=O)O + hydrogen atom, [H] | 461 |
| O-H | CC=CC(=O)CC([O])=O + hydrogen atom, [H] | 464 |

CB(C)CBr

| bond | radicals formed | bond dissociation enthalpy (kJ/mol) |
| --- | --- | --- |
| C-Br | [CH2]B(C)C + bromine atom, [Br] | 274 |
| C-H | CB(C)[CH]Br + hydrogen atom, [H] | 378 |
| C-H | [CH2]B(C)CBr + hydrogen atom, [H] | 403 |
| C-B | methyl radical, [CH3] + C[B]CBr | 428 |
| C-B | C[B]C + [CH2]Br | 432 |

C=CC(COC)N=C=O

| bond | radicals formed | bond dissociation enthalpy (kJ/mol) |
| --- | --- | --- |
| C-C | C=C[CH]N=C=O + [CH2]OC | 289 |
| C-N | C=C[CH]COC + [N]=C=O | 334 |
| C-H | C=C[C](COC)N=C=O + hydrogen atom, [H] | 335 |
| C-O | C=CC(C[O])N=C=O + methyl radical, [CH3] | 356 |
| C-O | [CH2]C(C=C)N=C=O + methoxy radical, C[O] | 371 |
| C-C | vinyl radical, [CH]=C + COC[CH]N=C=O | 395 |
| C-H | C=CC([CH]OC)N=C=O + hydrogen atom, [H] | 401 |
| C-H | [CH2]OCC(C=C)N=C=O + hydrogen atom, [H] | 407 |
| C-H | C=[C]C(COC)N=C=O + hydrogen atom, [H] | 461 |
| C-H | [CH]=CC(COC)N=C=O + hydrogen atom, [H] | 469 |